## Reaction enthalpies from bond strengths (computed, isolated molecules, 298.15 K, bond dissociation enthalpies in kcal/mol, ±0.6 kcal/mol)

COCc1ccc(-c2ccccc2)s1 + chloromethane (CCl) -> dimethyl ether (COC) + ClCc1ccc(-c2ccccc2)s1
Broken: O-C in COCc1ccc(-c2ccccc2)s1 68.6, C-Cl in chloromethane (CCl) 83.6
Formed: O-C in dimethyl ether (COC) 83.5, C-Cl in ClCc1ccc(-c2ccccc2)s1 66.6
ΔH = 152.2 - 150.1 = 2.1 kcal/mol